Reaction enthalpies from bond strengths (calculated, gas phase, 298.15 K, bond dissociation enthalpies in kJ/mol, machine-learned potential, ±2 kJ/mol)

FC(F)(F)CCC(CBr)c1ccccc1 + hydrogen ([H][H]) → CC(CBr)c1ccccc1 + CC(F)(F)F: ΔH -43 kJ/mol
  broken: C-C in FC(F)(F)CCC(CBr)c1ccccc1 391, H-H in hydrogen ([H][H]) 435
  formed: C-H in CC(CBr)c1ccccc1 425, C-H in CC(F)(F)F 444

Cc1ccc(C=COCN)cc1 + hydrogen chloride (Cl) → Cc1ccc(C=COCN)c(Cl)c1 + hydrogen ([H][H]): ΔH 61 kJ/mol
  broken: C-H in Cc1ccc(C=COCN)cc1 467, Cl-H in hydrogen chloride (Cl) 431
  formed: C-Cl in Cc1ccc(C=COCN)c(Cl)c1 402, H-H in hydrogen ([H][H]) 435

CS(=O)(=O)CS(=O)(=O)NCC1CC1 + hydrogen ([H][H]) → methylcyclopropane (CC1CC1) + CS(=O)(=O)CS(N)(=O)=O: ΔH -51 kJ/mol
  broken: C-N in CS(=O)(=O)CS(=O)(=O)NCC1CC1 385, H-H in hydrogen ([H][H]) 435
  formed: C-H in methylcyclopropane (CC1CC1) 412, N-H in CS(=O)(=O)CS(N)(=O)=O 459